Computed geometry and vibrations (gas phase, Å, at the energy minimum):

C=CN[C@]1(Cl)CCC[C@H](B(O)O)C[C@H]1OC(F)(F)F, C10H16BClF3NO3:

35
C10H16BClF3NO3
H -1.97 2.21 -0.46
C -1.51 1.26 -0.23
C -0.66 -1.84 -0.23
F 2.40 -0.72 -3.18
H 0.02 -4.64 1.51
O -2.01 -3.94 0.51
H -0.18 -0.56 1.47
B -0.84 -3.23 0.50
C -1.94 0.19 -1.23
H 1.84 0.52 0.23
H -2.51 -1.87 -1.32
H -2.73 -3.50 0.06
H -0.55 2.67 1.46
C 1.62 3.74 2.30
H 1.13 -1.55 0.90
F 2.90 -1.37 -1.18
H 2.30 2.42 0.81
H -1.86 0.96 0.77
H 2.60 4.15 2.48
C 2.37 -0.37 -1.91
H -1.29 0.20 -2.11
N 0.24 2.14 1.13
H -0.14 -2.08 -1.17
C 0.30 -0.94 0.57
Cl 0.44 2.63 -1.52
H -2.64 -1.14 0.27
C 1.46 2.78 1.39
C 0.88 0.25 -0.20
F 3.17 0.68 -1.74
H 0.80 4.12 2.89
O 0.23 -3.78 1.14
H -2.94 0.45 -1.59
C -0.01 1.51 -0.12
C -2.00 -1.20 -0.61
O 1.10 -0.12 -1.57

Vibrational wavenumbers, cm⁻¹: 28, 30, 36, 47, 57, 83, 113, 120, 159, 164, 191, 209, 219, 261, 282, 306, 309, 323, 380, 395, 402, 416, 438, 460, 480, 514, 535, 551, 566, 583, 622, 628, 644, 651, 681, 713, 720, 786, 837, 849, 867, 883, 902, 916, 956, 983, 989, 993, 1022, 1032, 1036, 1079, 1087, 1112, 1139, 1171, 1178, 1183, 1208, 1228, 1248, 1269, 1276, 1296, 1314, 1321, 1328, 1348, 1359, 1372, 1386, 1389, 1402, 1411, 1427, 1429, 1453, 1487, 1495, 1502, 1509, 1518, 1703, 2988, 3011, 3030, 3036, 3055, 3055, 3094, 3101, 3105, 3116, 3158, 3202, 3264, 3571, 3853, 3887
Zero-point energy: 172.3 kcal/mol
Entropy at 298.15 K (vibrations below 60 cm^-1 counted as 60): 594.2 J/(mol K)
Rotational constants (GHz): 0.403, 0.260, 0.212

C=CN[C@]1(Cl)CCC[C@@H](B(O)O)C[C@@H]1OC(F)(F)F, C10H16BClF3NO3:

35
C10H16BClF3NO3
C 0.90 1.29 0.07
H 0.10 -0.06 -2.10
C 1.08 -0.45 -1.82
F -2.74 1.32 1.52
C -0.56 4.62 -0.31
H -1.76 -3.28 1.43
H -1.02 2.96 0.88
N 0.38 2.42 -0.59
H 1.27 -0.97 1.40
B -0.01 -3.44 0.57
O -1.04 -3.91 1.34
C 0.22 -0.98 1.09
C -0.01 -1.99 -0.05
H -1.02 -1.81 -0.43
H 1.66 -0.52 -2.74
H 1.96 -2.18 -0.91
H 0.02 5.03 -1.13
H 0.65 -2.55 -2.01
C 1.80 0.51 -0.88
C -0.19 0.47 0.79
H -0.34 -1.29 1.97
C -2.55 0.38 0.58
Cl 2.01 1.81 1.50
H -1.24 5.28 0.21
O 1.05 -4.27 0.37
H 1.03 2.84 -1.23
H 2.53 -0.04 -0.29
F -3.51 0.49 -0.31
H 0.93 -5.11 0.81
F -2.70 -0.80 1.21
O -1.38 0.50 -0.04
H -0.43 0.98 1.72
C 0.96 -1.85 -1.22
H 2.37 1.26 -1.44
C -0.44 3.35 0.06

Vibrational wavenumbers, cm⁻¹: 30, 33, 44, 51, 67, 88, 111, 135, 149, 162, 168, 211, 241, 246, 265, 290, 309, 314, 349, 375, 411, 433, 454, 458, 502, 515, 539, 550, 571, 595, 618, 624, 654, 664, 678, 713, 743, 777, 831, 850, 851, 870, 879, 918, 942, 984, 988, 993, 1022, 1028, 1037, 1068, 1084, 1101, 1138, 1141, 1161, 1196, 1214, 1225, 1257, 1267, 1270, 1307, 1319, 1325, 1343, 1349, 1369, 1376, 1382, 1390, 1405, 1421, 1426, 1430, 1433, 1492, 1494, 1500, 1508, 1534, 1706, 3028, 3035, 3043, 3052, 3054, 3075, 3090, 3094, 3110, 3112, 3158, 3228, 3265, 3584, 3847, 3873
Zero-point energy: 172.4 kcal/mol
Entropy at 298.15 K (vibrations below 60 cm^-1 counted as 60): 593.9 J/(mol K)
Rotational constants (GHz): 0.432, 0.275, 0.205

C=CN[C@H]1[C@H](C#N)[C@H]1C(=O)OCC(=O)C1CSCSC1, C13H16N2O3S2:

36
C13H16N2O3S2
H 3.18 1.69 0.37
O -0.92 -1.69 1.45
C -1.61 0.16 -5.08
O 0.53 -1.03 -0.73
H 4.19 2.99 2.14
H -2.33 0.59 -1.50
H 3.10 2.20 3.41
H -0.03 -1.10 3.74
C -0.81 -0.40 1.83
O -1.32 0.51 1.24
C 0.49 1.28 4.96
C 3.41 2.29 2.37
S -2.77 0.65 -3.80
H -2.19 -1.80 -2.32
H 2.21 -0.16 3.47
H -1.67 -2.92 0.04
N 0.61 1.42 6.10
H 0.52 -0.88 -3.39
C 0.38 1.08 3.54
H -0.73 0.81 -5.05
C 1.44 0.26 2.83
C 0.06 -0.30 3.03
C -1.53 -1.85 0.18
N 1.82 0.66 1.53
C -0.33 -1.55 -3.40
S -1.11 -1.56 -5.03
H 1.68 -0.01 0.79
H -0.85 0.94 -2.39
H -2.12 0.31 -6.04
C -1.30 -1.17 -2.28
H -0.03 1.90 2.97
C -0.63 -1.32 -0.93
H -2.49 -1.35 0.14
C 2.85 1.57 1.39
H 0.04 -2.56 -3.25
C -1.74 0.30 -2.37

Vibrational wavenumbers, cm⁻¹: 16, 22, 33, 52, 64, 80, 86, 102, 124, 139, 152, 166, 189, 206, 230, 240, 246, 292, 315, 330, 334, 353, 387, 418, 449, 477, 481, 519, 533, 552, 624, 670, 686, 701, 728, 744, 779, 788, 794, 809, 825, 830, 866, 899, 904, 935, 937, 962, 996, 1000, 1015, 1029, 1059, 1071, 1087, 1099, 1106, 1116, 1127, 1132, 1190, 1201, 1216, 1220, 1267, 1277, 1278, 1289, 1296, 1304, 1336, 1341, 1374, 1401, 1412, 1434, 1458, 1460, 1463, 1478, 1481, 1539, 1692, 1775, 1804, 2295, 3042, 3050, 3051, 3058, 3068, 3105, 3108, 3113, 3124, 3133, 3168, 3193, 3197, 3210, 3265, 3589
Zero-point energy: 175.4 kcal/mol
Entropy at 298.15 K (vibrations below 60 cm^-1 counted as 60): 625.9 J/(mol K)
Rotational constants (GHz): 0.620, 0.121, 0.116